Computed positions (Å) and forces (eV/Å, ±0.009), a distorted molecule. Atoms in the order of the SMILES, hydrogens last

NCC(=O)/C=C/[C@H](N)O

Energy above the relaxed shape: 0.40 eV

Positions:
N1 -2.47 2.61 1.53
C2 -1.29 1.78 1.45
C3 -1.04 0.96 0.20
O4 -1.88 0.95 -0.64
C5 0.18 0.23 0.12
C6 0.46 -0.56 -0.95
C7 1.67 -1.39 -1.07
N8 1.40 -2.83 -1.21
O9 2.54 -1.15 0.00
H10 -3.27 1.95 1.44
H11 -2.52 3.22 0.72
H12 -1.15 1.18 2.32
H13 -0.39 2.50 1.48
H14 0.85 0.29 0.96
H15 -0.29 -0.59 -1.75
H16 2.22 -1.09 -2.01
H17 0.68 -3.07 -0.56
H18 1.09 -3.03 -2.13
H19 3.16 -1.93 0.03

Forces:
N1 -0.98 -1.07 -0.27
C2 2.42 2.22 -0.70
C3 -1.06 1.27 2.07
O4 -1.65 -0.20 -2.26
C5 1.85 -1.81 -1.12
C6 -1.37 1.18 1.04
C7 1.66 -0.42 -1.64
N8 0.77 1.03 0.75
O9 0.81 -1.36 0.51
H10 0.37 0.81 0.02
H11 0.08 -0.36 0.25
H12 -0.17 -0.63 0.85
H13 -0.97 -0.93 0.06
H14 0.33 -0.01 0.13
H15 0.54 -0.08 0.28
H16 -0.67 -0.27 0.59
H17 -0.57 -0.41 0.40
H18 -0.32 -0.25 -0.83
H19 -1.07 1.28 -0.13

Bond to hydrogen, length, relaxed length, force on H away from its neighbour:
N1–H10 1.04 1.01 -0.80
N1–H11 1.02 1.02 -0.42
C2–H12 1.07 1.10 1.03
C2–H13 1.15 1.09 -1.34
C5–H14 1.08 1.08 0.31
C6–H15 1.10 1.09 -0.57
C7–H16 1.13 1.09 -0.89
N8–H17 1.00 1.01 0.77
N8–H18 0.99 1.01 0.92
O9–H19 1.00 0.97 -1.67